Calculated electron affinities of radicals (gas phase, 298.15 K, ±0.5 kcal/mol)

{"radical": "N#CN1CCC[N]CC1", "anion": "N#CN1CCC[N-]CC1", "electron_affinity_kcal_per_mol": 30.9}
{"radical": "N#C[N]Nc1nnon1", "anion": "N#C[N-]Nc1nnon1", "electron_affinity_kcal_per_mol": 65.7}
{"radical": "N#CNS(=O)(=O)[C]1CC1", "anion": "N#CNS(=O)(=O)[C-]1CC1", "electron_affinity_kcal_per_mol": 67.3}
{"radical": "N#CN[N]c1nnon1", "anion": "N#CN[N-]c1nnon1", "electron_affinity_kcal_per_mol": 68.4}
{"radical": "N#C[N]c1nc[nH]n1", "anion": "N#C[N-]c1nc[nH]n1", "electron_affinity_kcal_per_mol": 68.8}
{"radical": "N#C[CH]c1nnns1", "anion": "N#C[CH-]c1nnns1", "electron_affinity_kcal_per_mol": 74.7}
{"radical": "N#C[N]Cc1nnns1", "anion": "N#C[N-]Cc1nnns1", "electron_affinity_kcal_per_mol": 80.8}
{"radical": "N#CNC1=N[N]C=N1", "anion": "N#CNc1nc[n-]n1", "electron_affinity_kcal_per_mol": 81.5}
{"radical": "N#COC1=C[N]N=C1", "anion": "N#COc1cn[n-]c1", "electron_affinity_kcal_per_mol": 82.1}
{"radical": "N#COC1=C[N]N=N1", "anion": "N#COc1c[n-]nn1", "electron_affinity_kcal_per_mol": 94.3}
{"radical": "N#COC1=N[N]N=C1", "anion": "N#COc1cn[n-]n1", "electron_affinity_kcal_per_mol": 94.3}
{"radical": "N#C[N]S(=O)(=O)C1CC1", "anion": "N#C[N-]S(=O)(=O)C1CC1", "electron_affinity_kcal_per_mol": 96.4}